Calculated geometry and vibrations of N#Cc1ccc([C@@H]2CC[C@@H]([N+](=O)[O-])CC2)cc1, C13H14N2O2 (isolated molecules, Å, at the energy minimum):

31
N#Cc1ccc([C@@H]2CC[C@@H]([N+](=O)[O-])CC2)cc1
H -0.70 -1.31 0.57
C 0.40 0.62 -2.02
C -1.04 0.79 0.73
H 0.77 1.78 2.62
C 0.45 0.57 -3.40
C -0.16 -0.43 -1.28
H -1.62 -0.10 2.61
C -0.21 -0.39 0.22
H 0.89 1.38 -3.96
C -1.12 0.80 2.26
C 0.28 0.83 2.84
H 1.71 0.55 0.50
H 2.12 -0.29 2.80
H -1.69 1.66 2.61
H 0.81 1.48 -1.50
H -2.05 0.75 0.31
H -1.11 -2.35 -1.42
N 0.19 0.80 4.34
O -0.33 -0.17 4.85
H -0.59 1.73 0.38
C -0.63 -1.59 -3.36
C -0.01 -0.59 -5.51
H 0.66 -1.26 2.72
N 0.02 -0.63 -6.67
H -1.03 -2.44 -3.88
C -0.67 -1.53 -1.97
C 1.12 -0.34 2.37
H 1.77 -1.20 0.50
C -0.06 -0.54 -4.08
O 0.64 1.76 4.95
C 1.19 -0.35 0.84

Harmonic vibrations (cm^-1): 23, 33, 40, 54, 120, 132, 172, 202, 207, 227, 280, 306, 355, 387, 408, 449, 473, 492, 524, 534, 551, 569, 655, 728, 735, 750, 771, 806, 814, 851, 854, 868, 919, 920, 942, 974, 990, 998, 1031, 1040, 1049, 1079, 1118, 1121, 1148, 1176, 1200, 1222, 1228, 1248, 1268, 1279, 1309, 1326, 1328, 1332, 1345, 1361, 1379, 1388, 1390, 1404, 1417, 1448, 1489, 1497, 1499, 1512, 1548, 1609, 1611, 1660, 2282, 3016, 3029, 3035, 3051, 3052, 3087, 3089, 3095, 3103, 3117, 3181, 3183, 3208, 3209
Zero-point energy: 663 kJ/mol
Entropy at 298.15 K (vibrations below 60 cm^-1 counted as 60): 510.9 J/(mol K)
Rotational constants (GHz): 2.052, 0.164, 0.161